Computed conformers (gas phase, atoms numbered as in the SMILES, hydrogens last, ±0.4 kJ/mol)

**O=S(=O)(N[C@]12CCCCCC[C@H]1CCCC2)c1cnccn1**

| conformer | shape | ΔE (kJ/mol) |
| --- | --- | --- |
| 1 | O1-S2-N4-C5 6°; S2-N4-C5-C6 -57°; O1-S2-C17-C18 134°; N4 on C5 equatorial; C6 on C5 axial; C11 on C12 equatorial | 0.00 |
| 2 | O1-S2-N4-C5 52°; S2-N4-C5-C6 -145°; O1-S2-C17-C18 3°; N4 on C5 equatorial; C6 on C5 axial; C11 on C12 equatorial | 0.85 |
| 3 | O1-S2-N4-C5 -170°; S2-N4-C5-C6 -67°; O1-S2-C17-C18 -18°; N4 on C5 axial; C6 on C5 equatorial; C11 on C12 axial | 0.89 |
| 4 | O1-S2-N4-C5 176°; S2-N4-C5-C6 -79°; O1-S2-C17-C18 -8°; N4 on C5 equatorial; C6 on C5 axial; C11 on C12 equatorial | 1.38 |
| 5 | O1-S2-N4-C5 -152°; S2-N4-C5-C6 -60°; O1-S2-C17-C18 -25°; N4 on C5 equatorial; C6 on C5 axial; C11 on C12 equatorial | 2.52 |

**C(=N/c1nnsn1)/[C@]12CCCN[C@H]1CCCCO2**

| conformer | shape | ΔE (kJ/mol) |
| --- | --- | --- |
| 1 | C1-N2-C3-N4 -73°; N2-C1-C8-C9 86°; C1 on C8 equatorial; O18 on C8 axial; C14 on C13 equatorial | 0.00 |
| 2 | C1-N2-C3-N4 -115°; N2-C1-C8-C9 -81°; C1 on C8 equatorial; O18 on C8 axial; C14 on C13 equatorial | 0.22 |
| 3 | C1-N2-C3-N4 76°; N2-C1-C8-C9 -89°; C1 on C8 equatorial; O18 on C8 axial; C14 on C13 equatorial | 1.95 |
| 4 | C1-N2-C3-N4 83°; N2-C1-C8-C9 134° | 10.48 |

**C(=N\c1nnsn1)/[C@]12CCCN[C@H]1CCCCO2**

| conformer | shape | ΔE (kJ/mol) |
| --- | --- | --- |
| 1 | C1-N2-C3-N4 -37°; N2-C1-C8-C9 -113°; C1 on C8 axial; O18 on C8 equatorial; C14 on C13 axial | 0.00 |
| 2 | C1-N2-C3-N4 38°; N2-C1-C8-C9 -104°; C1 on C8 axial; O18 on C8 equatorial; C14 on C13 axial | 1.04 |
| 3 | C1-N2-C3-N4 -142°; N2-C1-C8-C9 -106°; C1 on C8 axial; O18 on C8 equatorial; C14 on C13 axial | 1.13 |
| 4 | C1-N2-C3-N4 -33°; N2-C1-C8-C9 51°; C1 on C8 equatorial; O18 on C8 axial; C14 on C13 equatorial | 7.29 |
| 5 | C1-N2-C3-N4 34°; N2-C1-C8-C9 -116°; C1 on C8 equatorial; O18 on C8 axial; C14 on C13 equatorial | 12.43 |

**C#CC1=C[C@H]1C#CC**

| conformer | shape | ΔE (kJ/mol) |
| --- | --- | --- |
| 1 | differs in other angles | 0.00 |
| 2 | differs in other angles | 0.00 |